Computed reaction enthalpies from bond strengths (gas phase, 298.15 K, bond dissociation enthalpies in kcal/mol, machine-learned potential, ±0.6 kcal/mol):

Nc1ccc(-c2ccc(Cl)[nH]2)cc1 + hydrogen ([H][H]) → hydrogen chloride (Cl) + Nc1ccc(-c2ccc[nH]2)cc1
Broken: Cl-C in Nc1ccc(-c2ccc(Cl)[nH]2)cc1 101.8, H-H in hydrogen ([H][H]) 104.1
Formed: Cl-H in hydrogen chloride (Cl) 103.0, C-H in Nc1ccc(-c2ccc[nH]2)cc1 119.7
ΔH = 205.9 - 222.7 = -16.8 kcal/mol

Nc1ccc(-c2ccccc2)[nH]1 + chlorine (ClCl) → NCl + Clc1ccc(-c2ccccc2)[nH]1
Broken: N-C in Nc1ccc(-c2ccccc2)[nH]1 108.8, Cl-Cl in chlorine (ClCl) 57.8
Formed: N-Cl in NCl 61.3, C-Cl in Clc1ccc(-c2ccccc2)[nH]1 101.7
ΔH = 166.6 - 163.0 = 3.6 kcal/mol